Calculated effects of one substituent (isolated molecules, 298.15 K, from a machine-learned potential, ±0.5 kcal/mol)

Bond dissociation enthalpy:

substituent,molecule,product,bond dissociation enthalpy (kcal/mol)
H,COCCOCOC,COCC[O] + [CH2]OC,88.6
4-fluorophenyl,COCCOCOCc1ccc(F)cc1,COCC[O] + [CH2]OCc1ccc(F)cc1,88.9
ethynyl,C#CCOCOCCOC,C#CCO[CH2] + COCC[O],89.0
methylsulfinyl,COCCOCOCS(C)=O,COCC[O] + [CH2]OCS(C)=O,89.7
4-pyridyl,COCCOCOCc1ccncc1,COCC[O] + [CH2]OCc1ccncc1,89.9
acetyl,COCCOCOCC(C)=O,COCC[O] + [CH2]OCC(C)=O,90.7

Deprotonation enthalpy:

substituent,molecule,product,deprotonation enthalpy (kcal/mol)
nitro,O=[N+]([O-])CNCO,O=[N+]([O-])[CH-]NCO,346.5
formyl,O=CCNCO,O=C[CH-]NCO,349.6
acetyl,CC(=O)CNCO,CC(=O)[CH-]NCO,352.0
carboxy,O=C(O)CNCO,O=C(O)[CH-]NCO,357.3
methoxycarbonyl,COC(=O)CNCO,COC(=O)[CH-]NCO,358.3
methylsulfonyl,CS(=O)(=O)CNCO,CS(=O)(=O)[CH-]NCO,361.3
carbamoyl,NC(=O)CNCO,NC(=O)[CH-]NCO,362.8
cyano,N#CCNCO,N#C[CH-]NCO,365.8

Imine formation with methylamine with CN:

substituent,molecule,product,reaction enthalpy (kcal/mol)
dihydroxyboryl,CC(CC=O)B(O)O,CN=CCC(C)B(O)O + O,-6.3
nitro,CC(CC=O)[N+](=O)[O-],CN=CCC(C)[N+](=O)[O-] + O,-6.3
carboxymethyl,CC(CC=O)CC(=O)O,CN=CCC(C)CC(=O)O + O,-5.8
trifluoromethoxy,CC(CC=O)OC(F)(F)F,CN=CCC(C)OC(F)(F)F + O,-5.7
cyano,CC(C#N)CC=O,CN=CCC(C)C#N + O,-5.7
carboxy,CC(CC=O)C(=O)O,CN=CCC(C)C(=O)O + O,-5.7
hydroxymethyl,CC(CO)CC=O,CN=CCC(C)CO + O,-5.6
isopropenyl,C=C(C)C(C)CC=O,C=C(C)C(C)CC=NC + O,-5.6
bromo,CC(Br)CC=O,CN=CCC(C)Br + O,-5.4
chloro,CC(Cl)CC=O,CN=CCC(C)Cl + O,-5.4
cyanomethyl,CC(CC#N)CC=O,CN=CCC(C)CC#N + O,-5.4
phenoxy,CC(CC=O)Oc1ccccc1,CN=CCC(C)Oc1ccccc1 + O,-5.4
methylsulfonyl,CC(CC=O)S(C)(=O)=O,CN=CCC(C)S(C)(=O)=O + O,-5.3
trifluoromethyl,CC(CC=O)C(F)(F)F,CN=CCC(C)C(F)(F)F + O,-5.3
difluoromethyl,CC(CC=O)C(F)F,CN=CCC(C)C(F)F + O,-5.1
2-thienyl,CC(CC=O)c1cccs1,CN=CCC(C)c1cccs1 + O,-5.0
4-cyanophenyl,CC(CC=O)c1ccc(C#N)cc1,CN=CCC(C)c1ccc(C#N)cc1 + O,-4.9
4-pyridyl,CC(CC=O)c1ccncc1,CN=CCC(C)c1ccncc1 + O,-4.9
4-chlorophenyl,CC(CC=O)c1ccc(Cl)cc1,CN=CCC(C)c1ccc(Cl)cc1 + O,-4.9
acetamido,CC(=O)NC(C)CC=O,CN=CCC(C)NC(C)=O + O,-4.9
fluoro,CC(F)CC=O,CN=CCC(C)F + O,-4.9
4-(trifluoromethyl)phenyl,CC(CC=O)c1ccc(C(F)(F)F)cc1,CN=CCC(C)c1ccc(C(F)(F)F)cc1 + O,-4.9
4-fluorophenyl,CC(CC=O)c1ccc(F)cc1,CN=CCC(C)c1ccc(F)cc1 + O,-4.9
4-aminophenyl,CC(CC=O)c1ccc(N)cc1,CN=CCC(C)c1ccc(N)cc1 + O,-4.9
dimethylamino,CC(CC=O)N(C)C,CN=CCC(C)N(C)C + O,-4.8
vinyl,C=CC(C)CC=O,C=CC(C)CC=NC + O,-4.8
allyl,C=CCC(C)CC=O,C=CCC(C)CC=NC + O,-4.7
methyl,CC(C)CC=O,CN=CCC(C)C + O,-4.6
methylthio,CSC(C)CC=O,CN=CCC(C)SC + O,-4.4
cyclopropyl,CC(CC=O)C1CC1,CN=CCC(C)C1CC1 + O,-4.4
cyclobutyl,CC(CC=O)C1CCC1,CN=CCC(C)C1CCC1 + O,-4.4
benzyl,CC(CC=O)Cc1ccccc1,CN=CCC(C)Cc1ccccc1 + O,-4.4
isopropyl,CC(C)C(C)CC=O,CN=CCC(C)C(C)C + O,-4.3
silyl,CC([SiH3])CC=O,CN=CCC(C)[SiH3] + O,-4.2
2-hydroxyethyl,CC(CC=O)CCO,CN=CCC(C)CCO + O,-4.2
phenyl,CC(CC=O)c1ccccc1,CN=CCC(C)c1ccccc1 + O,-4.2
aminomethyl,CC(CN)CC=O,CN=CCC(C)CN + O,-3.9
mercapto,CC(S)CC=O,CN=CCC(C)S + O,-3.9
trimethylsilyl,CC(CC=O)[Si](C)(C)C,CN=CCC(C)[Si](C)(C)C + O,-3.6
amino,CC(N)CC=O,CN=CCC(C)N + O,-3.2